# Conformers (computed, gas phase, atoms numbered as in the SMILES, hydrogens last, machine-learned potential, ±0.1 kcal/mol)

## CCCCCOC

conformer  shape                                                                       relative energy (kcal/mol)
1          C1-C2-C3-C4 180°; C2-C3-C4-C5 178°; C3-C4-C5-O6 63°; C4-C5-O6-C7 -180°      0.00
2          C1-C2-C3-C4 -180°; C2-C3-C4-C5 -180°; C3-C4-C5-O6 -180°; C4-C5-O6-C7 -180°  0.22
3          C1-C2-C3-C4 175°; C2-C3-C4-C5 62°; C3-C4-C5-O6 59°; C4-C5-O6-C7 -180°       0.36
4          C1-C2-C3-C4 -65°; C2-C3-C4-C5 -178°; C3-C4-C5-O6 64°; C4-C5-O6-C7 -179°     0.57
5          C1-C2-C3-C4 65°; C2-C3-C4-C5 174°; C3-C4-C5-O6 63°; C4-C5-O6-C7 -179°       0.63

## CCCCC[N+](=O)[O-]

conformer  shape                                                                    relative energy (kcal/mol)
1          C1-C2-C3-C4 180°; C2-C3-C4-C5 179°; C3-C4-C5-N6 61°; C4-C5-N6-O7 60°     0.00
2          C1-C2-C3-C4 -176°; C2-C3-C4-C5 -61°; C3-C4-C5-N6 -57°; C4-C5-N6-O7 109°  0.20
3          C1-C2-C3-C4 -180°; C2-C3-C4-C5 180°; C3-C4-C5-N6 180°; C4-C5-N6-O7 -89°  0.46
4          C1-C2-C3-C4 64°; C2-C3-C4-C5 178°; C3-C4-C5-N6 -62°; C4-C5-N6-O7 -58°    0.58
5          C1-C2-C3-C4 -59°; C2-C3-C4-C5 -57°; C3-C4-C5-N6 -58°; C4-C5-N6-O7 112°   0.63

19
CCCCC[N+](=O)[O-] conformer 1, 0.00 kcal/mol
C 2.6740 -0.8679 0.1805
C 1.2108 -1.2106 -0.0564
C 0.2886 -0.0334 0.2251
C -1.1750 -0.3707 -0.0197
C -2.1067 0.7904 0.2691
N -1.7803 1.9425 -0.6283
O -1.8658 1.7475 -1.8308
O -1.4394 2.9932 -0.1077
H 2.8426 -0.5754 1.2169
H 3.3214 -1.7155 -0.0381
H 2.9837 -0.0373 -0.4537
H 1.0705 -1.5329 -1.0907
H 0.9214 -2.0557 0.5733
H 0.5822 0.8082 -0.4087
H 0.4205 0.2977 1.2593
H -1.3209 -0.6914 -1.0514
H -1.4804 -1.1984 0.6236
H -3.1432 0.5413 0.0566
H -2.0040 1.1682 1.2811

19
CCCCC[N+](=O)[O-] conformer 2, 0.20 kcal/mol
C -1.0394 0.2942 -2.3879
C 0.0419 0.1223 -1.3310
C -0.3380 0.7985 -0.0200
C 0.7400 0.7373 1.0567
C 1.1089 -0.6746 1.4840
N -0.1156 -1.3816 1.9650
O -0.5733 -2.2710 1.2627
O -0.6008 -0.9952 3.0171
H -1.2153 1.3494 -2.5981
H -0.7657 -0.1939 -3.3217
H -1.9804 -0.1377 -2.0472
H 0.2087 -0.9429 -1.1626
H 0.9854 0.5395 -1.6938
H -1.2614 0.3521 0.3598
H -0.5672 1.8489 -0.2116
H 0.4186 1.2895 1.9392
H 1.6565 1.2074 0.6946
H 1.4998 -1.2754 0.6710
H 1.7973 -0.6667 2.3239

19
CCCCC[N+](=O)[O-] conformer 3, 0.46 kcal/mol
C 0.8836 2.0232 -2.0479
C 1.1153 1.0363 -0.9137
C -0.1732 0.3722 -0.4498
C 0.0601 -0.6095 0.6897
C -1.2403 -1.2563 1.1325
N -0.9587 -2.2138 2.2402
O -0.6939 -3.3659 1.9321
O -0.9670 -1.7717 3.3790
H 0.4476 1.5255 -2.9142
H 0.2004 2.8149 -1.7401
H 1.8152 2.4897 -2.3637
H 1.5793 1.5482 -0.0676
H 1.8200 0.2649 -1.2322
H -0.6347 -0.1498 -1.2929
H -0.8838 1.1407 -0.1326
H 0.5071 -0.0950 1.5417
H 0.7538 -1.3901 0.3731
H -1.6933 -1.8376 0.3352
H -1.9375 -0.5258 1.5313

19
CCCCC[N+](=O)[O-] conformer 4, 0.58 kcal/mol
C 2.3949 -0.3177 0.9289
C 1.0165 -0.0046 1.4959
C 0.0357 0.5269 0.4564
C -0.2872 -0.4825 -0.6377
C -1.3063 0.0404 -1.6308
N -2.6020 0.3280 -0.9393
O -3.1326 -0.6011 -0.3505
O -3.0413 1.4657 -0.9995
H 3.0885 -0.5957 1.7207
H 2.3647 -1.1428 0.2182
H 2.8077 0.5510 0.4141
H 0.5954 -0.8995 1.9602
H 1.1155 0.7369 2.2898
H 0.4436 1.4345 0.0018
H -0.8898 0.8194 0.9578
H 0.6094 -0.7329 -1.2060
H -0.6639 -1.4070 -0.1987
H -1.5445 -0.6966 -2.3937
H -1.0043 0.9774 -2.0874

## CCCCC[Si](C)(C)C

conformer  shape                                                                        relative energy (kcal/mol)
1          C1-C2-C3-C4 -180°; C2-C3-C4-C5 179°; C3-C4-C5-Si6 -180°; C4-C5-Si6-C7 -60°   0.00
2          C1-C2-C3-C4 177°; C2-C3-C4-C5 64°; C3-C4-C5-Si6 176°; C4-C5-Si6-C7 179°      0.51
3          C1-C2-C3-C4 -64°; C2-C3-C4-C5 -176°; C3-C4-C5-Si6 179°; C4-C5-Si6-C7 -60°    0.59
4          C1-C2-C3-C4 -59°; C2-C3-C4-C5 -60°; C3-C4-C5-Si6 -175°; C4-C5-Si6-C7 -59°    0.73
5          C1-C2-C3-C4 -180°; C2-C3-C4-C5 -176°; C3-C4-C5-Si6 -63°; C4-C5-Si6-C7 -158°  0.88

## CCCCCc1ccc(C(F)(F)F)cc1

conformer  shape                                                                                         relative energy (kcal/mol)
1          C1-C2-C3-C4 -179°; C2-C3-C4-C5 180°; C3-C4-C5-C6 64°; C4-C5-C6-C7 74°; C8-C9-C10-F11 -41°     0.00
2          C1-C2-C3-C4 180°; C2-C3-C4-C5 -179°; C3-C4-C5-C6 180°; C4-C5-C6-C7 -89°; C8-C9-C10-F11 151°   0.03
3          C1-C2-C3-C4 176°; C2-C3-C4-C5 64°; C3-C4-C5-C6 60°; C4-C5-C6-C7 72°; C8-C9-C10-F11 26°        0.33
4          C1-C2-C3-C4 -176°; C2-C3-C4-C5 -65°; C3-C4-C5-C6 -176°; C4-C5-C6-C7 89°; C8-C9-C10-F11 -151°  0.58
5          C1-C2-C3-C4 -64°; C2-C3-C4-C5 -177°; C3-C4-C5-C6 180°; C4-C5-C6-C7 -88°; C8-C9-C10-F11 89°    0.58

## CCCCCc1ccc(OC)cc1

conformer  shape                                                                                         relative energy (kcal/mol)
1          C1-C2-C3-C4 -179°; C2-C3-C4-C5 179°; C3-C4-C5-C6 64°; C4-C5-C6-C7 72°; C8-C9-O10-C11 178°     0.00
2          C1-C2-C3-C4 180°; C2-C3-C4-C5 -180°; C3-C4-C5-C6 -180°; C4-C5-C6-C7 88°; C8-C9-O10-C11 -180°  0.11
3          C1-C2-C3-C4 -174°; C2-C3-C4-C5 -64°; C3-C4-C5-C6 -60°; C4-C5-C6-C7 107°; C8-C9-O10-C11 179°   0.39
4          C1-C2-C3-C4 64°; C2-C3-C4-C5 176°; C3-C4-C5-C6 -180°; C4-C5-C6-C7 89°; C8-C9-O10-C11 180°     0.67
5          C1-C2-C3-C4 176°; C2-C3-C4-C5 64°; C3-C4-C5-C6 176°; C4-C5-C6-C7 87°; C8-C9-O10-C11 0°        0.69

## CCCCNC(C)=O

conformer  shape                                                                    relative energy (kcal/mol)
1          C1-C2-C3-C4 -66°; C2-C3-C4-N5 -64°; C3-C4-N5-C6 102°; C4-N5-C6-C7 -177°  0.00
2          C1-C2-C3-C4 179°; C2-C3-C4-N5 -178°; C3-C4-N5-C6 81°; C4-N5-C6-C7 -175°  0.14
3          C1-C2-C3-C4 -180°; C2-C3-C4-N5 -64°; C3-C4-N5-C6 -81°; C4-N5-C6-C7 176°  0.22
4          C1-C2-C3-C4 180°; C2-C3-C4-N5 -64°; C3-C4-N5-C6 100°; C4-N5-C6-C7 -178°  0.24
5          C1-C2-C3-C4 -61°; C2-C3-C4-N5 -59°; C3-C4-N5-C6 -80°; C4-N5-C6-C7 176°   0.70